# Electron affinities of radicals (computed, gas phase, 298.15 K, machine-learned potential, ±0.02 eV)

| radical | anion | electron affinity (eV) |
| --- | --- | --- |
| [NH]C(=O)CPC=O | [NH-]C(=O)CPC=O | 3.290 |
| NC(=O)[CH]PC=O | NC(=O)[CH-]PC=O | 2.388 |
| NC(=O)P[CH]C(=O)O | NC(=O)P[CH-]C(=O)O | 2.515 |
| NC(=O)PCC([O])=O | NC(=O)PCC(=O)[O-] | 4.212 |